Proton affinities, computed (gas phase, 298.15 K, machine-learned potential, ±0.5 kcal/mol)

O=CCOc1cccc(C(F)(F)F)c1:

| ion formed | atom | proton affinity (kcal/mol) |
| --- | --- | --- |
| [OH+]=CCOc1cccc(C(F)(F)F)c1 | O | 186.6 |
| O=CC[OH+]c1cccc(C(F)(F)F)c1 | O | 185.3 |

OB(O)c1cccnc1S:

| ion formed | atom | proton affinity (kcal/mol) |
| --- | --- | --- |
| OB(O)c1ccc[nH+]c1S | N | 224.3 |
| OB(O)c1cccnc1[SH2+] | S | 193.7 |
| OB([OH2+])c1cccnc1S | O | 167.7 |

CS(=O)(=O)N1CC(Cl)CC1=O:

| ion formed | atom | proton affinity (kcal/mol) |
| --- | --- | --- |
| CS(=O)(=O)N1CC(Cl)CC1=[OH+] | O | 205.3 |

C#CC1(Cl)C(C=C)CSCC1(CC(F)(F)F)C(=O)O:

| ion formed | atom | proton affinity (kcal/mol) |
| --- | --- | --- |
| C#CC1(Cl)C(C=C)CSCC1(CC(F)(F)F)C(O)=[OH+] | O | 204.4 |
| C#CC1(Cl)C(C=C)C[SH+]CC1(CC(F)(F)F)C(=O)O | S | 199.9 |

COC(=O)COC=CSC:

| ion formed | atom | proton affinity (kcal/mol) |
| --- | --- | --- |
| COC(=O)COC=C[SH+]C | S | 212.5 |
| COC(=[OH+])COC=CSC | O | 199.6 |
| COC(=O)C[OH+]C=CSC | O | 197.6 |
| C[OH+]C(=O)COC=CSC | O | 180.6 |

NCc1cc2n[nH]nc2cc1C(N)=O:

| ion formed | atom | proton affinity (kcal/mol) |
| --- | --- | --- |
| NC(=O)c1cc2n[nH]nc2cc1C[NH3+] | N | 234.9 |
| NCc1cc2n[nH][nH+]c2cc1C(N)=O | N | 206.4 |
| NCc1cc2[nH+][nH]nc2cc1C(N)=O | N | 205.9 |

CS(=O)(=O)C1CC1C1CC1:

| ion formed | atom | proton affinity (kcal/mol) |
| --- | --- | --- |
| CS(=O)(=[OH+])C1CC1C1CC1 | O | 200.7 |

C=C(C)C1CC(=O)N1:

| ion formed | atom | proton affinity (kcal/mol) |
| --- | --- | --- |
| C=C(C)C1CC(=[OH+])N1 | O | 208.0 |